Bond lengths and angles, calculated (isolated molecules, atoms numbered as in the SMILES, hydrogens last)

C=C[C@H](CF)S/C=C/OC

bond	length (Å)
C1=C2	1.333
C2-C3	1.495
C3-C4	1.512
C4-F5	1.390
C3-S6	1.832
S6-C7	1.754
C7=C8	1.341
C8-O9	1.345
O9-C10	1.418

angle	value (degrees)
C1-C2-C3	125.6
C2-C3-C4	115.7
C2-C3-S6	110.3
C4-C3-S6	108.7
C3-C4-F5	110.5
C3-S6-C7	101.5
S6-C7-C8	119.3
C7-C8-O9	127.2
C8-O9-C10	115.9

C=C[C@H](CF)S/C=C\OC

bond	length (Å)
C1=C2	1.333
C2-C3	1.496
C3-C4	1.513
C4-F5	1.389
C3-S6	1.826
S6-C7	1.750
C7=C8	1.335
C8-O9	1.356
O9-C10	1.418

angle	value (degrees)
C1-C2-C3	125.6
C2-C3-C4	115.8
C2-C3-S6	111.0
C4-C3-S6	108.7
C3-C4-F5	110.4
C3-S6-C7	100.0
S6-C7-C8	122.6
C7-C8-O9	121.9
C8-O9-C10	113.9

C=C[C@H](CF)S/C=C/Oc1ccccc1

bond	length (Å)
C1=C2	1.332
C2-C3	1.493
C3-C4	1.515
C4-F5	1.382
C3-S6	1.829
S6-C7	1.750
C7=C8	1.334
C8-O9	1.363
O9-C10	1.375
C10:C11	1.389
C11:C12	1.393
C12:C13	1.388
C13:C14	1.393
C14:C15	1.387
C15:C10	1.391

angle	value (degrees)
C1-C2-C3	123.8
C2-C3-C4	109.9
C2-C3-S6	110.7
C4-C3-S6	108.0
C3-C4-F5	110.8
C3-S6-C7	99.9
S6-C7-C8	119.4
C7-C8-O9	120.7
C8-O9-C10	117.1
O9-C10-C11	122.8
O9-C10-C15	116.2
C11-C10-C15	120.9
C10-C11-C12	119.0
C11-C12-C13	120.7

C=C[C@H](CF)S/C=C\c1ccccc1

bond	length (Å)
C1=C2	1.330
C2-C3	1.495
C3-C4	1.518
C4-F5	1.386
C3-S6	1.822
S6-C7	1.749
C7=C8	1.344
C8-C9	1.462
C9:C10	1.400
C10:C11	1.390
C11:C12	1.390
C12:C13	1.392
C13:C14	1.387
C14:C9	1.401

angle	value (degrees)
C1-C2-C3	123.7
C2-C3-C4	111.9
C2-C3-S6	108.1
C4-C3-S6	108.6
C3-C4-F5	109.4
C3-S6-C7	99.2
S6-C7-C8	127.7
C7-C8-C9	129.3
C8-C9-C10	123.7
C8-C9-C14	118.1
C10-C9-C14	118.2
C9-C10-C11	120.6
C10-C11-C12	120.5
C11-C12-C13	119.5

C=C[C@H](CN)S/C=C/C(F)(F)F

bond	length (Å)
C1=C2	1.333
C2-C3	1.490
C3-C4	1.536
C4-N5	1.451
C3-S6	1.828
S6-C7	1.738
C7=C8	1.334
C8-C9	1.487
C9-F10	1.337
C9-F11	1.342
C9-F12	1.342

angle	value (degrees)
C1-C2-C3	124.0
C2-C3-C4	112.0
C2-C3-S6	110.9
C4-C3-S6	106.3
C3-C4-N5	114.5
C3-S6-C7	100.6
S6-C7-C8	123.3
C7-C8-C9	121.7
C8-C9-F10	112.9
C8-C9-F11	111.6
C8-C9-F12	111.3
F10-C9-F11	107.1
F10-C9-F12	107.2
F11-C9-F12	106.4

C=C[C@H](CN)S/C=C\COC

bond	length (Å)
C1=C2	1.333
C2-C3	1.491
C3-C4	1.535
C4-N5	1.452
C3-S6	1.828
S6-C7	1.751
C7=C8	1.336
C8-C9	1.489
C9-O10	1.412
O10-C11	1.408

angle	value (degrees)
C1-C2-C3	123.9
C2-C3-C4	111.7
C2-C3-S6	110.3
C4-C3-S6	107.3
C3-C4-N5	116.5
C3-S6-C7	100.0
S6-C7-C8	123.9
C7-C8-C9	125.2
C8-C9-O10	108.3
C9-O10-C11	111.2